Calculated bonds broken and formed (isolated molecules, 298.15 K, bond dissociation enthalpies in kJ/mol, ±2 kJ/mol):

C#CC=CCOC + OO -> COCC=CO + C#CO: ΔH -192.6 kJ/mol
  broken: C-C in C#CC=CCOC 580.4, O-O in OO 209.5
  formed: C-O in COCC=CO 470.2, C-O in C#CO 512.3